**Enthalpies of homolysis of C=C(C)CB(C)C, calculated (isolated molecules, 298.15 K, machine-learned potential, ±1.8 kJ/mol)**

bond,radicals formed,enthalpy of homolysis (kJ/mol)
C-C,C=[C]CB(C)C + [CH3] (methyl radical),412
C-C,C=[C]C + [CH2]B(C)C,385
C-B,[CH2]C(=C)C + C[B]C,373
C-B,C=C(C)C[B]C + [CH3] (methyl radical),435
C-H,[CH]=C(C)CB(C)C + [H] (hydrogen atom),469
C-H,[CH2]C(=C)CB(C)C + [H] (hydrogen atom),370
C-H,C=C(C)[CH]B(C)C + [H] (hydrogen atom),351
C-H,[CH2]B(C)CC(=C)C + [H] (hydrogen atom),401